# Calculated bond dissociation enthalpies (isolated molecules, 298.15 K, some bonds left out, machine-learned potential, ±0.5 kcal/mol)

## CS(=O)(=O)CCCCCl

{"bond": "C-S", "radicals_formed": "[CH3] + O=[S](=O)CCCCCl", "bond_dissociation_enthalpy_kcal_per_mol": 71.7}
{"bond": "C-S", "radicals_formed": "C[S](=O)=O + [CH2]CCCCl", "bond_dissociation_enthalpy_kcal_per_mol": 72.9}
{"bond": "C-Cl", "radicals_formed": "[CH2]CCCS(C)(=O)=O + [Cl]", "bond_dissociation_enthalpy_kcal_per_mol": 86.0}
{"bond": "C-C", "radicals_formed": "[CH2]CS(C)(=O)=O + [CH2]CCl", "bond_dissociation_enthalpy_kcal_per_mol": 89.2}
{"bond": "C-C", "radicals_formed": "[CH2]CCS(C)(=O)=O + [CH2]Cl", "bond_dissociation_enthalpy_kcal_per_mol": 89.8}
{"bond": "C-C", "radicals_formed": "[CH2]S(C)(=O)=O + [CH2]CCCl", "bond_dissociation_enthalpy_kcal_per_mol": 93.8}
{"bond": "C-H", "radicals_formed": "CS(=O)(=O)CCC[CH]Cl + [H]", "bond_dissociation_enthalpy_kcal_per_mol": 97.7}
{"bond": "C-H", "radicals_formed": "CS(=O)(=O)C[CH]CCCl + [H]", "bond_dissociation_enthalpy_kcal_per_mol": 98.2}
{"bond": "C-H", "radicals_formed": "CS(=O)(=O)CC[CH]CCl + [H]", "bond_dissociation_enthalpy_kcal_per_mol": 98.9}
{"bond": "C-H", "radicals_formed": "CS(=O)(=O)[CH]CCCCl + [H]", "bond_dissociation_enthalpy_kcal_per_mol": 100.0}

## CS(=O)(=O)CCCCO

{"bond": "C-S", "radicals_formed": "[CH3] + O=[S](=O)CCCCO", "bond_dissociation_enthalpy_kcal_per_mol": 72.0}
{"bond": "C-S", "radicals_formed": "C[S](=O)=O + [CH2]CCCO", "bond_dissociation_enthalpy_kcal_per_mol": 74.8}
{"bond": "C-C", "radicals_formed": "[CH2]CCS(C)(=O)=O + [CH2]O", "bond_dissociation_enthalpy_kcal_per_mol": 89.1}
{"bond": "C-C", "radicals_formed": "[CH2]CS(C)(=O)=O + [CH2]CO", "bond_dissociation_enthalpy_kcal_per_mol": 91.0}
{"bond": "C-H", "radicals_formed": "CS(=O)(=O)CCC[CH]O + [H]", "bond_dissociation_enthalpy_kcal_per_mol": 93.4}
{"bond": "C-C", "radicals_formed": "[CH2]S(C)(=O)=O + [CH2]CCO", "bond_dissociation_enthalpy_kcal_per_mol": 95.1}
{"bond": "C-H", "radicals_formed": "CS(=O)(=O)C[CH]CCO + [H]", "bond_dissociation_enthalpy_kcal_per_mol": 95.8}
{"bond": "C-O", "radicals_formed": "[CH2]CCCS(C)(=O)=O + [OH]", "bond_dissociation_enthalpy_kcal_per_mol": 96.7}
{"bond": "C-H", "radicals_formed": "CS(=O)(=O)CC[CH]CO + [H]", "bond_dissociation_enthalpy_kcal_per_mol": 98.4}
{"bond": "C-H", "radicals_formed": "CS(=O)(=O)[CH]CCCO + [H]", "bond_dissociation_enthalpy_kcal_per_mol": 99.3}
{"bond": "O-H", "radicals_formed": "CS(=O)(=O)CCCC[O] + [H]", "bond_dissociation_enthalpy_kcal_per_mol": 107.5}

## CS(=O)(=O)CCCCc1ccccc1

{"bond": "C-S", "radicals_formed": "[CH3] + O=[S](=O)CCCCc1ccccc1", "bond_dissociation_enthalpy_kcal_per_mol": 71.7}
{"bond": "C-S", "radicals_formed": "C[S](=O)=O + [CH2]CCCc1ccccc1", "bond_dissociation_enthalpy_kcal_per_mol": 72.7}
{"bond": "C-C", "radicals_formed": "[CH2]CCS(C)(=O)=O + [CH2]c1ccccc1", "bond_dissociation_enthalpy_kcal_per_mol": 78.3}
{"bond": "C-H", "radicals_formed": "CS(=O)(=O)CCC[CH]c1ccccc1 + [H]", "bond_dissociation_enthalpy_kcal_per_mol": 88.2}
{"bond": "C-C", "radicals_formed": "[CH2]CS(C)(=O)=O + [CH2]Cc1ccccc1", "bond_dissociation_enthalpy_kcal_per_mol": 89.6}
{"bond": "C-C", "radicals_formed": "[CH2]S(C)(=O)=O + [CH2]CCc1ccccc1", "bond_dissociation_enthalpy_kcal_per_mol": 93.4}
{"bond": "C-H", "radicals_formed": "CS(=O)(=O)C[CH]CCc1ccccc1 + [H]", "bond_dissociation_enthalpy_kcal_per_mol": 95.3}
{"bond": "C-H", "radicals_formed": "CS(=O)(=O)CC[CH]Cc1ccccc1 + [H]", "bond_dissociation_enthalpy_kcal_per_mol": 98.6}
{"bond": "C-H", "radicals_formed": "CS(=O)(=O)[CH]CCCc1ccccc1 + [H]", "bond_dissociation_enthalpy_kcal_per_mol": 100.3}
{"bond": "C-C", "radicals_formed": "[CH2]CCCS(C)(=O)=O + [c]1ccccc1", "bond_dissociation_enthalpy_kcal_per_mol": 103.6}
{"bond": "C-H", "radicals_formed": "[CH2]S(=O)(=O)CCCCc1ccccc1 + [H]", "bond_dissociation_enthalpy_kcal_per_mol": 104.1}
{"bond": "C-H", "radicals_formed": "CS(=O)(=O)CCCCc1[c]cccc1 + [H]", "bond_dissociation_enthalpy_kcal_per_mol": 112.2}
{"bond": "C-H", "radicals_formed": "CS(=O)(=O)CCCCc1c[c]ccc1 + [H]", "bond_dissociation_enthalpy_kcal_per_mol": 112.7}
{"bond": "C-H", "radicals_formed": "CS(=O)(=O)CCCCc1cc[c]cc1 + [H]", "bond_dissociation_enthalpy_kcal_per_mol": 113.1}

## CS(=O)(=O)CCCF

{"bond": "C-S", "radicals_formed": "C[S](=O)=O + [CH2]CCF", "bond_dissociation_enthalpy_kcal_per_mol": 72.2}
{"bond": "C-S", "radicals_formed": "[CH3] + O=[S](=O)CCCF", "bond_dissociation_enthalpy_kcal_per_mol": 72.2}
{"bond": "C-C", "radicals_formed": "[CH2]CS(C)(=O)=O + [CH2]F", "bond_dissociation_enthalpy_kcal_per_mol": 91.1}
{"bond": "C-C", "radicals_formed": "[CH2]S(C)(=O)=O + [CH2]CF", "bond_dissociation_enthalpy_kcal_per_mol": 93.5}
{"bond": "C-H", "radicals_formed": "CS(=O)(=O)C[CH]CF + [H]", "bond_dissociation_enthalpy_kcal_per_mol": 98.9}
{"bond": "C-H", "radicals_formed": "CS(=O)(=O)CC[CH]F + [H]", "bond_dissociation_enthalpy_kcal_per_mol": 99.9}
{"bond": "C-H", "radicals_formed": "CS(=O)(=O)[CH]CCF + [H]", "bond_dissociation_enthalpy_kcal_per_mol": 100.5}
{"bond": "C-H", "radicals_formed": "[CH2]S(=O)(=O)CCCF + [H]", "bond_dissociation_enthalpy_kcal_per_mol": 104.7}
{"bond": "C-F", "radicals_formed": "[CH2]CCS(C)(=O)=O + [F]", "bond_dissociation_enthalpy_kcal_per_mol": 113.3}

## CS(=O)(=O)CCCO

{"bond": "C-S", "radicals_formed": "[CH3] + O=[S](=O)CCCO", "bond_dissociation_enthalpy_kcal_per_mol": 72.1}
{"bond": "C-S", "radicals_formed": "C[S](=O)=O + [CH2]CCO", "bond_dissociation_enthalpy_kcal_per_mol": 74.6}
{"bond": "C-C", "radicals_formed": "[CH2]CS(C)(=O)=O + [CH2]O", "bond_dissociation_enthalpy_kcal_per_mol": 87.9}
{"bond": "C-H", "radicals_formed": "CS(=O)(=O)CC[CH]O + [H]", "bond_dissociation_enthalpy_kcal_per_mol": 94.1}
{"bond": "C-C", "radicals_formed": "[CH2]S(C)(=O)=O + [CH2]CO", "bond_dissociation_enthalpy_kcal_per_mol": 95.1}
{"bond": "C-O", "radicals_formed": "[CH2]CCS(C)(=O)=O + [OH]", "bond_dissociation_enthalpy_kcal_per_mol": 96.7}
{"bond": "C-H", "radicals_formed": "CS(=O)(=O)C[CH]CO + [H]", "bond_dissociation_enthalpy_kcal_per_mol": 97.6}
{"bond": "C-H", "radicals_formed": "CS(=O)(=O)[CH]CCO + [H]", "bond_dissociation_enthalpy_kcal_per_mol": 99.7}
{"bond": "C-H", "radicals_formed": "[CH2]S(=O)(=O)CCCO + [H]", "bond_dissociation_enthalpy_kcal_per_mol": 104.8}
{"bond": "O-H", "radicals_formed": "CS(=O)(=O)CCC[O] + [H]", "bond_dissociation_enthalpy_kcal_per_mol": 106.6}

## CS(=O)(=O)CCCP(=O)(O)O

{"bond": "C-S", "radicals_formed": "[CH3] + O=[S](=O)CCCP(=O)(O)O", "bond_dissociation_enthalpy_kcal_per_mol": 73.6}
{"bond": "C-S", "radicals_formed": "C[S](=O)=O + [CH2]CCP(=O)(O)O", "bond_dissociation_enthalpy_kcal_per_mol": 76.1}
{"bond": "C-C", "radicals_formed": "[CH2]CS(C)(=O)=O + [CH2]P(=O)(O)O", "bond_dissociation_enthalpy_kcal_per_mol": 92.7}
{"bond": "C-H", "radicals_formed": "CS(=O)(=O)C[CH]CP(=O)(O)O + [H]", "bond_dissociation_enthalpy_kcal_per_mol": 94.2}
{"bond": "C-C", "radicals_formed": "[CH2]S(C)(=O)=O + [CH2]CP(=O)(O)O", "bond_dissociation_enthalpy_kcal_per_mol": 95.8}
{"bond": "C-P", "radicals_formed": "[CH2]CCS(C)(=O)=O + O=[P](O)O", "bond_dissociation_enthalpy_kcal_per_mol": 96.1}
{"bond": "C-H", "radicals_formed": "CS(=O)(=O)CC[CH]P(=O)(O)O + [H]", "bond_dissociation_enthalpy_kcal_per_mol": 97.3}
{"bond": "C-H", "radicals_formed": "CS(=O)(=O)[CH]CCP(=O)(O)O + [H]", "bond_dissociation_enthalpy_kcal_per_mol": 100.8}
{"bond": "C-H", "radicals_formed": "[CH2]S(=O)(=O)CCCP(=O)(O)O + [H]", "bond_dissociation_enthalpy_kcal_per_mol": 104.0}
{"bond": "O-H", "radicals_formed": "CS(=O)(=O)CCCP([O])(=O)O + [H]", "bond_dissociation_enthalpy_kcal_per_mol": 115.4}
{"bond": "O-P", "radicals_formed": "CS(=O)(=O)CCC[P](=O)O + [OH]", "bond_dissociation_enthalpy_kcal_per_mol": 121.5}

## CS(=O)(=O)OCCCC=O

{"bond": "C-S", "radicals_formed": "[CH3] + O=CCCCO[S](=O)=O", "bond_dissociation_enthalpy_kcal_per_mol": 78.8}
{"bond": "O-S", "radicals_formed": "C[S](=O)=O + [O]CCCC=O", "bond_dissociation_enthalpy_kcal_per_mol": 82.1}
{"bond": "C-C", "radicals_formed": "[CH2]CCOS(C)(=O)=O + [CH]=O", "bond_dissociation_enthalpy_kcal_per_mol": 85.5}
{"bond": "C-C", "radicals_formed": "[CH2]COS(C)(=O)=O + [CH2]C=O", "bond_dissociation_enthalpy_kcal_per_mol": 85.7}
{"bond": "C-O", "radicals_formed": "CS([O])(=O)=O + [CH2]CCC=O", "bond_dissociation_enthalpy_kcal_per_mol": 90.0}
{"bond": "C-H", "radicals_formed": "CS(=O)(=O)OCCC[C]=O + [H]", "bond_dissociation_enthalpy_kcal_per_mol": 90.1}
{"bond": "C-H", "radicals_formed": "CS(=O)(=O)OCC[CH]C=O + [H]", "bond_dissociation_enthalpy_kcal_per_mol": 92.0}
{"bond": "C-C", "radicals_formed": "[CH2]OS(C)(=O)=O + [CH2]CC=O", "bond_dissociation_enthalpy_kcal_per_mol": 92.2}
{"bond": "C-H", "radicals_formed": "CS(=O)(=O)O[CH]CCC=O + [H]", "bond_dissociation_enthalpy_kcal_per_mol": 99.5}
{"bond": "C-H", "radicals_formed": "CS(=O)(=O)OC[CH]CC=O + [H]", "bond_dissociation_enthalpy_kcal_per_mol": 100.7}
{"bond": "C-H", "radicals_formed": "[CH2]S(=O)(=O)OCCCC=O + [H]", "bond_dissociation_enthalpy_kcal_per_mol": 104.5}

## CS(=O)(=O)OCCCCc1ccccc1

{"bond": "C-S", "radicals_formed": "[CH3] + O=[S](=O)OCCCCc1ccccc1", "bond_dissociation_enthalpy_kcal_per_mol": 78.3}
{"bond": "C-C", "radicals_formed": "[CH2]CCOS(C)(=O)=O + [CH2]c1ccccc1", "bond_dissociation_enthalpy_kcal_per_mol": 78.4}
{"bond": "O-S", "radicals_formed": "C[S](=O)=O + [O]CCCCc1ccccc1", "bond_dissociation_enthalpy_kcal_per_mol": 82.1}
{"bond": "C-H", "radicals_formed": "CS(=O)(=O)OCCC[CH]c1ccccc1 + [H]", "bond_dissociation_enthalpy_kcal_per_mol": 88.3}
{"bond": "C-O", "radicals_formed": "CS([O])(=O)=O + [CH2]CCCc1ccccc1", "bond_dissociation_enthalpy_kcal_per_mol": 89.1}
{"bond": "C-C", "radicals_formed": "[CH2]OS(C)(=O)=O + [CH2]CCc1ccccc1", "bond_dissociation_enthalpy_kcal_per_mol": 91.6}
{"bond": "C-C", "radicals_formed": "[CH2]COS(C)(=O)=O + [CH2]Cc1ccccc1", "bond_dissociation_enthalpy_kcal_per_mol": 91.9}
{"bond": "C-H", "radicals_formed": "CS(=O)(=O)OCC[CH]Cc1ccccc1 + [H]", "bond_dissociation_enthalpy_kcal_per_mol": 98.8}
{"bond": "C-H", "radicals_formed": "CS(=O)(=O)O[CH]CCCc1ccccc1 + [H]", "bond_dissociation_enthalpy_kcal_per_mol": 99.0}
{"bond": "C-H", "radicals_formed": "CS(=O)(=O)OC[CH]CCc1ccccc1 + [H]", "bond_dissociation_enthalpy_kcal_per_mol": 99.0}
{"bond": "C-H", "radicals_formed": "[CH2]S(=O)(=O)OCCCCc1ccccc1 + [H]", "bond_dissociation_enthalpy_kcal_per_mol": 103.4}
{"bond": "C-C", "radicals_formed": "[CH2]CCCOS(C)(=O)=O + [c]1ccccc1", "bond_dissociation_enthalpy_kcal_per_mol": 103.7}
{"bond": "C-H", "radicals_formed": "CS(=O)(=O)OCCCCc1[c]cccc1 + [H]", "bond_dissociation_enthalpy_kcal_per_mol": 112.4}
{"bond": "C-H", "radicals_formed": "CS(=O)(=O)OCCCCc1c[c]ccc1 + [H]", "bond_dissociation_enthalpy_kcal_per_mol": 112.5}
{"bond": "C-H", "radicals_formed": "CS(=O)(=O)OCCCCc1cc[c]cc1 + [H]", "bond_dissociation_enthalpy_kcal_per_mol": 112.8}